Computed geometry and vibrations of CCNC(=O)[C@@H]1C[C@@H](S)C[C@H]([C@](CC)(C(C)=O)c2nccnn2)C1, C17H26N4O2S (isolated molecules, Å, at the energy minimum):

Vibrational wavenumbers, cm⁻¹: 13, 22, 42, 47, 66, 73, 74, 82, 87, 95, 112, 142, 151, 160, 162, 178, 189, 207, 213, 226, 243, 270, 291, 316, 324, 331, 348, 358, 372, 376, 397, 417, 459, 466, 472, 515, 524, 586, 588, 616, 638, 674, 695, 737, 755, 769, 785, 816, 840, 871, 877, 881, 890, 908, 915, 923, 941, 959, 974, 983, 1002, 1009, 1017, 1023, 1053, 1071, 1075, 1088, 1097, 1107, 1116, 1120, 1123, 1140, 1152, 1160, 1170, 1180, 1197, 1219, 1233, 1241, 1277, 1279, 1308, 1315, 1326, 1327, 1338, 1352, 1362, 1365, 1377, 1382, 1392, 1396, 1397, 1410, 1415, 1419, 1427, 1444, 1476, 1478, 1484, 1487, 1488, 1499, 1501, 1507, 1511, 1513, 1518, 1554, 1572, 1595, 1735, 1764, 2695, 3013, 3032, 3034, 3040, 3041, 3041, 3048, 3055, 3065, 3068, 3072, 3082, 3091, 3106, 3110, 3112, 3121, 3124, 3128, 3129, 3139, 3161, 3179, 3209, 3659
Zero-point energy: 1104 kJ/mol
Entropy at 298.15 K (vibrations below 60 cm^-1 counted as 60): 711.4 J/(mol K)
Rotational constants (GHz): 0.286, 0.153, 0.133

50
C17H26N4O2S
C -3.8504 0.9599 3.8974
C -4.5832 0.3551 2.7110
N -3.7962 0.3945 1.4923
C -2.8351 -0.5287 1.2411
O -2.6253 -1.4711 1.9897
C -2.0358 -0.3194 -0.0302
C -2.1800 -1.5515 -0.9226
C -1.2801 -1.4857 -2.1527
S -1.9456 -0.2382 -3.3189
C 0.1616 -1.1983 -1.7499
C 0.2799 0.0845 -0.9257
C 1.7507 0.4888 -0.6486
C 1.8462 1.7209 0.2815
C 1.1016 2.9441 -0.2374
C 2.4336 0.8955 -1.9672
C 3.9015 1.2544 -1.9185
O 1.8087 1.0348 -2.9944
C 2.5053 -0.6771 -0.0523
N 3.1027 -1.5211 -0.9149
C 3.6997 -2.5613 -0.3623
C 3.6892 -2.7353 1.0205
N 3.0995 -1.8608 1.8232
N 2.4964 -0.8068 1.2739
C -0.5695 -0.0627 0.3360
H -2.9227 0.4196 4.0730
H -3.6163 2.0086 3.7161
H -4.4629 0.8962 4.7962
H -4.8173 -0.6885 2.9110
H -5.5170 0.8818 2.5202
H -3.8842 1.1755 0.8690
H -2.4179 0.5528 -0.5677
H -3.2236 -1.6811 -1.2182
H -1.9001 -2.4290 -0.3350
H -1.3171 -2.4450 -2.6669
H -0.7732 0.1180 -3.8583
H 0.7968 -1.1569 -2.6325
H 0.4960 -2.0502 -1.1476
H -0.1326 0.8954 -1.5292
H 1.4816 1.4372 1.2653
H 2.9017 1.9643 0.4184
H 1.4261 3.2274 -1.2393
H 0.0268 2.7726 -0.2800
H 1.2757 3.7923 0.4226
H 3.9791 2.3418 -1.8744
H 4.4209 0.8360 -1.0608
H 4.3721 0.9193 -2.8385
H 4.1950 -3.2651 -1.0187
H 4.1647 -3.5788 1.4993
H -0.5162 0.8343 0.9548
H -0.2109 -0.8926 0.9503